Computed bond dissociation enthalpies of CC(=O)c1ccc2cc(C(N)=O)oc2c1 (isolated molecules, 298.15 K, ±0.03 eV):

{"bond": "C-H", "radicals_formed": "CC(=O)c1ccc2[c]c(C(N)=O)oc2c1 + hydrogen atom ([H])", "bond_dissociation_enthalpy_ev": 5.279}
{"bond": "C-H", "radicals_formed": "CC(=O)c1[c]c2oc(C(N)=O)cc2cc1 + hydrogen atom ([H])", "bond_dissociation_enthalpy_ev": 4.961}
{"bond": "C-H", "radicals_formed": "CC(=O)c1c[c]c2cc(C(N)=O)oc2c1 + hydrogen atom ([H])", "bond_dissociation_enthalpy_ev": 4.941}
{"bond": "N-H", "radicals_formed": "CC(=O)c1ccc2cc(C([NH])=O)oc2c1 + hydrogen atom ([H])", "bond_dissociation_enthalpy_ev": 4.939}
{"bond": "C-H", "radicals_formed": "CC(=O)c1[c]cc2cc(C(N)=O)oc2c1 + hydrogen atom ([H])", "bond_dissociation_enthalpy_ev": 4.878}
{"bond": "C-C", "radicals_formed": "CC(=O)c1ccc2c[c]oc2c1 + N[C]=O", "bond_dissociation_enthalpy_ev": 4.740}
{"bond": "C-N", "radicals_formed": "CC(=O)c1ccc2cc([C]=O)oc2c1 + amino radical ([NH2])", "bond_dissociation_enthalpy_ev": 4.414}
{"bond": "C-C", "radicals_formed": "acetyl radical (C[C]=O) + NC(=O)c1cc2cc[c]cc2o1", "bond_dissociation_enthalpy_ev": 4.268}
{"bond": "C-H", "radicals_formed": "[CH2]C(=O)c1ccc2cc(C(N)=O)oc2c1 + hydrogen atom ([H])", "bond_dissociation_enthalpy_ev": 4.194}
{"bond": "C-C", "radicals_formed": "methyl radical ([CH3]) + NC(=O)c1cc2ccc([C]=O)cc2o1", "bond_dissociation_enthalpy_ev": 3.695}